# Bond lengths and angles, calculated (gas phase, atoms numbered as in the SMILES, hydrogens last)

## O=Cc1nc(S(=O)(=O)NC(=O)O)ncc1F

bond: length (Å)
- O1=C2: 1.204
- C2-C3: 1.497
- C3:N4: 1.338
- N4:C5: 1.318
- C5-S6: 1.794
- S6=O7: 1.412
- S6=O8: 1.423
- S6-N9: 1.651
- N9-C10: 1.380
- C10=O11: 1.200
- C10-O12: 1.342
- C5:N13: 1.328
- N13:C14: 1.329
- C14:C15: 1.388
- C15-F16: 1.321
- C15:C3: 1.390

angle: value (degrees)
- O1-C2-C3: 123.9
- C2-C3-N4: 115.1
- C2-C3-C15: 125.2
- N4-C3-C15: 119.7
- C3-N4-C5: 116.6
- N4-C5-S6: 115.3
- N4-C5-N13: 128.3
- S6-C5-N13: 116.3
- C5-S6-O7: 108.1
- C5-S6-O8: 108.0
- C5-S6-N9: 102.6
- O7-S6-O8: 122.5
- O7-S6-N9: 109.7
- O8-S6-N9: 104.1

## CN(C)C/C(O)=C\N

bond: length (Å)
- C1-N2: 1.451
- N2-C3: 1.456
- N2-C4: 1.461
- C4-C5: 1.497
- C5-O6: 1.376
- C5=C7: 1.334
- C7-N8: 1.413

angle: value (degrees)
- C1-N2-C3: 110.5
- C1-N2-C4: 111.1
- C3-N2-C4: 110.6
- N2-C4-C5: 109.2
- C4-C5-O6: 113.7
- C4-C5-C7: 126.5
- O6-C5-C7: 119.7
- C5-C7-N8: 125.9

## CS(=O)(=O)[C@@](O)(Cc1nc(/C(=N/OCCO)C(N)=O)n[nH]1)C(N)=O

bond: length (Å)
- C1-S2: 1.766
- S2=O3: 1.432
- S2=O4: 1.431
- S2-C5: 1.831
- C5-O6: 1.401
- C5-C7: 1.533
- C7-C8: 1.484
- C8:N9: 1.323
- N9:C10: 1.361
- C10-C11: 1.468
- C11=N12: 1.283
- N12-O13: 1.382
- O13-C14: 1.439
- C14-C15: 1.515
- C15-O16: 1.409
- C11-C17: 1.515
- C17-N18: 1.351
- C17=O19: 1.216
- C10:N20: 1.322
- N20:N21: 1.349
- C5-C22: 1.547
- C22-N23: 1.339
- C22=O24: 1.219
- N21:C8: 1.340

angle: value (degrees)
- C1-S2-O3: 108.0
- C1-S2-O4: 108.8
- C1-S2-C5: 103.3
- O3-S2-O4: 120.6
- O3-S2-C5: 107.2
- O4-S2-C5: 107.6
- S2-C5-O6: 104.9
- S2-C5-C7: 110.0
- S2-C5-C22: 106.7
- O6-C5-C7: 113.7
- O6-C5-C22: 112.7
- C7-C5-C22: 108.6
- C5-C7-C8: 106.9
- C7-C8-N9: 123.8

## CS(=O)(=O)[C@@](O)(Cc1nc(/C(=N\OCCO)C(N)=O)n[nH]1)C(N)=O

bond: length (Å)
- C1-S2: 1.761
- S2=O3: 1.433
- S2=O4: 1.440
- S2-C5: 1.861
- C5-O6: 1.387
- C5-C7: 1.537
- C7-C8: 1.486
- C8:N9: 1.324
- N9:C10: 1.361
- C10-C11: 1.474
- C11=N12: 1.282
- N12-O13: 1.380
- O13-C14: 1.431
- C14-C15: 1.512
- C15-O16: 1.412
- C11-C17: 1.512
- C17-N18: 1.355
- C17=O19: 1.212
- C10:N20: 1.324
- N20:N21: 1.348
- C5-C22: 1.533
- C22-N23: 1.345
- C22=O24: 1.215
- N21:C8: 1.337

angle: value (degrees)
- C1-S2-O3: 109.6
- C1-S2-O4: 108.0
- C1-S2-C5: 105.0
- O3-S2-O4: 119.1
- O3-S2-C5: 108.2
- O4-S2-C5: 106.1
- S2-C5-O6: 109.0
- S2-C5-C7: 106.4
- S2-C5-C22: 108.7
- O6-C5-C7: 113.6
- O6-C5-C22: 109.9
- C7-C5-C22: 109.0
- C5-C7-C8: 109.2
- C7-C8-N9: 123.9